**Conformers (computed, gas phase, atoms numbered as in the SMILES, hydrogens last, ±0.1 kcal/mol)**

C=CCO/C=C\C(=O)OC:

conformer,shape,ΔE (kcal/mol)
1,C1-C2-C3-O4 0°; C2-C3-O4-C5 178°; C3-O4-C5-C6 -180°; C5-C6-C7-O8 0°; C6-C7-O9-C10 180°,0.00
2,C1-C2-C3-O4 3°; C2-C3-O4-C5 81°; C3-O4-C5-C6 -172°; C5-C6-C7-O8 -178°; C6-C7-O9-C10 180°,0.29
3,C1-C2-C3-O4 -124°; C2-C3-O4-C5 72°; C3-O4-C5-C6 -175°; C5-C6-C7-O8 -180°; C6-C7-O9-C10 180°,0.51
4,C1-C2-C3-O4 0°; C2-C3-O4-C5 -179°; C3-O4-C5-C6 -179°; C5-C6-C7-O8 -180°; C6-C7-O9-C10 180°,0.62
5,C1-C2-C3-O4 127°; C2-C3-O4-C5 179°; C3-O4-C5-C6 -180°; C5-C6-C7-O8 4°; C6-C7-O9-C10 -180°,0.99

C#CC/N=C/C=C\O:

conformer,shape,ΔE (kcal/mol)
1,C2-C3-N4-C5 118°; N4-C5-C6-C7 1°; C6-C7-O8-H15 0°; hydrogen bond O8-H···N4 1.73 Å,0.00
2,C2-C3-N4-C5 179°; N4-C5-C6-C7 0°; C6-C7-O8-H15 0°; hydrogen bond O8-H···N4 1.72 Å,1.65

C#CC/N=C\C=C/O:

conformer,shape,ΔE (kcal/mol)
1,C2-C3-N4-C5 75°; N4-C5-C6-C7 174°; C6-C7-O8-H15 -1°,0.00
2,C2-C3-N4-C5 108°; N4-C5-C6-C7 -53°; C6-C7-O8-H15 3°,0.15
3,C2-C3-N4-C5 -75°; N4-C5-C6-C7 -176°; C6-C7-O8-H15 -179°,0.34
4,C2-C3-N4-C5 179°; N4-C5-C6-C7 180°; C6-C7-O8-H15 0°,0.91

C#CC/N=C\C=C\O:

conformer,shape,ΔE (kcal/mol)
1,C2-C3-N4-C5 -72°; N4-C5-C6-C7 -177°; C6-C7-O8-H15 1°,0.00
2,C2-C3-N4-C5 73°; N4-C5-C6-C7 177°; C6-C7-O8-H15 -179°,1.23
3,C2-C3-N4-C5 -180°; N4-C5-C6-C7 180°; C6-C7-O8-H15 0°,1.27
4,C2-C3-N4-C5 -180°; N4-C5-C6-C7 -180°; C6-C7-O8-H15 180°,2.14
5,C2-C3-N4-C5 93°; N4-C5-C6-C7 -35°; C6-C7-O8-H15 -1°,3.35

N[C@@H]1[C@@H]2CCS[C@@H]2[C@@H]1SCc1nnn(C=O)n1:

conformer,shape,ΔE (kcal/mol)
1,H18-N1-C2-C3 -68°; C7-C8-S9-C10 -179°; C8-S9-C10-C11 -76°; S9-C10-C11-N12 79°; N13-N14-C15-O16 179°,0.00
2,H18-N1-C2-C3 58°; C7-C8-S9-C10 162°; C8-S9-C10-C11 59°; S9-C10-C11-N12 86°; N13-N14-C15-O16 -176°,0.35
3,H18-N1-C2-C3 -59°; C7-C8-S9-C10 167°; C8-S9-C10-C11 64°; S9-C10-C11-N12 80°; N13-N14-C15-O16 0°,0.41
4,H18-N1-C2-C3 84°; C7-C8-S9-C10 178°; C8-S9-C10-C11 -71°; S9-C10-C11-N12 86°; N13-N14-C15-O16 179°,0.43
5,H18-N1-C2-C3 63°; C7-C8-S9-C10 64°; C8-S9-C10-C11 70°; S9-C10-C11-N12 92°; N13-N14-C15-O16 -179°,1.99

N[C@@H]1[C@@H]2CCS[C@H]2[C@@H]1SCc1nnn(C=O)n1:

conformer,shape,ΔE (kcal/mol)
1,H18-N1-C2-C3 175°; C7-C8-S9-C10 82°; C8-S9-C10-C11 -68°; S9-C10-C11-N12 -71°; N13-N14-C15-O16 -5°,0.00
2,H18-N1-C2-C3 174°; C7-C8-S9-C10 78°; C8-S9-C10-C11 -62°; S9-C10-C11-N12 141°; N13-N14-C15-O16 -177°,0.08
3,H18-N1-C2-C3 -68°; C7-C8-S9-C10 -159°; C8-S9-C10-C11 -67°; S9-C10-C11-N12 -92°; N13-N14-C15-O16 180°,0.22
4,H18-N1-C2-C3 -86°; C7-C8-S9-C10 169°; C8-S9-C10-C11 54°; S9-C10-C11-N12 64°; N13-N14-C15-O16 -1°,0.39
5,H18-N1-C2-C3 -72°; C7-C8-S9-C10 98°; C8-S9-C10-C11 -54°; S9-C10-C11-N12 114°; N13-N14-C15-O16 179°,0.66